Reaction energies (computed, isolated molecules, 298.15 K, ±0.04 eV)

{"reaction": "COC(=O)c1nccc(C(=O)O)n1 + methylamine, CN ⇌ CNC(=O)c1ccnc(C(=O)OC)n1 + water, O", "reaction_enthalpy_ev": -0.486, "gibbs_energy_of_reaction_ev": -0.469}
{"reaction": "COC(=O)c1nccc(C(=O)O)n1 + nitric acid, O[N+](=O)[O-] ⇌ COC(=O)c1nc(C(=O)O)cc([N+](=O)[O-])n1 + water, O", "reaction_enthalpy_ev": -1.019, "gibbs_energy_of_reaction_ev": -0.964}
{"reaction": "COC(=O)c1nccc(C(=O)O)n1 + chlorine, ClCl ⇌ O=C(O)c1ccnc(C(=O)OCCl)n1 + hydrogen chloride, Cl", "reaction_enthalpy_ev": -1.185, "gibbs_energy_of_reaction_ev": -1.148}
{"reaction": "COC(=O)c1nccc(C(=O)O)n1 + chlorine, ClCl ⇌ COC(=O)c1ncc(Cl)c(C(=O)O)n1 + hydrogen chloride, Cl", "reaction_enthalpy_ev": -0.990, "gibbs_energy_of_reaction_ev": -0.973}
{"reaction": "COC(=O)c1nccc(C(=O)O)n1 + methane, C ⇌ COC(=O)c1nccc(C)n1 + formic acid, O=CO", "reaction_enthalpy_ev": 0.279, "gibbs_energy_of_reaction_ev": 0.147}
{"reaction": "COC(=O)c1nccc(C(=O)O)n1 + methane, C ⇌ methyl formate, COC=O + Cc1nccc(C(=O)O)n1", "reaction_enthalpy_ev": 0.000, "gibbs_energy_of_reaction_ev": -0.123}
{"reaction": "COC(=O)c1nccc(C(=O)O)n1 ⇌ COC(=O)c1ncccn1 + carbon dioxide, O=C=O", "reaction_enthalpy_ev": -0.183, "gibbs_energy_of_reaction_ev": -0.661}
{"reaction": "COC(=O)c1nccc(C(=O)O)n1 + nitric acid, O[N+](=O)[O-] ⇌ COC(=O)c1ncc([N+](=O)[O-])c(C(=O)O)n1 + water, O", "reaction_enthalpy_ev": -0.720, "gibbs_energy_of_reaction_ev": -0.670}
{"reaction": "O=C(C=CCO)c1ccc([N+](=O)[O-])cc1 + bromine, BrBr ⇌ O=C(c1ccc([N+](=O)[O-])cc1)C(Br)C(Br)CO", "reaction_enthalpy_ev": -1.163, "gibbs_energy_of_reaction_ev": -0.614}
{"reaction": "O=C(C=CCO)c1ccc([N+](=O)[O-])cc1 + chlorine, ClCl ⇌ O=C(C=CCO)c1ccc([N+](=O)[O-])cc1Cl + hydrogen chloride, Cl", "reaction_enthalpy_ev": -1.079, "gibbs_energy_of_reaction_ev": -1.045}
{"reaction": "O=C(C=CCO)c1ccc([N+](=O)[O-])cc1 + hydrogen, [H][H] ⇌ O=[N+]([O-])c1ccc(C(O)C=CCO)cc1", "reaction_enthalpy_ev": -0.524, "gibbs_energy_of_reaction_ev": -0.145}
{"reaction": "O=C(C=CCO)c1ccc([N+](=O)[O-])cc1 + hydrogen cyanide, C#N ⇌ N#CC(O)(C=CCO)c1ccc([N+](=O)[O-])cc1", "reaction_enthalpy_ev": -0.270, "gibbs_energy_of_reaction_ev": 0.220}
{"reaction": "O=C(C=CCO)c1ccc([N+](=O)[O-])cc1 + nitric acid, O[N+](=O)[O-] ⇌ O=C(C=CCO)c1ccc([N+](=O)[O-])cc1[N+](=O)[O-] + water, O", "reaction_enthalpy_ev": -0.974, "gibbs_energy_of_reaction_ev": -0.893}
{"reaction": "O=C(C=CCO)c1ccc([N+](=O)[O-])cc1 + hydrogen bromide, Br ⇌ O=C(CC(Br)CO)c1ccc([N+](=O)[O-])cc1", "reaction_enthalpy_ev": -0.749, "gibbs_energy_of_reaction_ev": -0.212}
{"reaction": "O=C(C=CCO)c1ccc([N+](=O)[O-])cc1 + hydroxylamine, NO ⇌ O=[N+]([O-])c1ccc(C(C=CCO)=NO)cc1 + water, O", "reaction_enthalpy_ev": -0.485, "gibbs_energy_of_reaction_ev": -0.402}
{"reaction": "O=C(C=CCO)c1ccc([N+](=O)[O-])cc1 + methane, C ⇌ CC=CCO + O=Cc1ccc([N+](=O)[O-])cc1", "reaction_enthalpy_ev": 0.392, "gibbs_energy_of_reaction_ev": 0.282}
{"reaction": "Nc1cc(-c2ccccc2)ccn1 + nitric acid, O[N+](=O)[O-] ⇌ Nc1cc(-c2ccc([N+](=O)[O-])cc2)ccn1 + water, O", "reaction_enthalpy_ev": -1.315, "gibbs_energy_of_reaction_ev": -1.253}
{"reaction": "Nc1cc(-c2ccccc2)ccn1 + nitric acid, O[N+](=O)[O-] ⇌ Nc1cc(-c2ccccc2[N+](=O)[O-])ccn1 + water, O", "reaction_enthalpy_ev": -1.111, "gibbs_energy_of_reaction_ev": -1.047}
{"reaction": "Nc1cc(-c2ccccc2)ccn1 + chlorine, ClCl ⇌ Nc1cc(-c2cccc(Cl)c2)ccn1 + hydrogen chloride, Cl", "reaction_enthalpy_ev": -1.272, "gibbs_energy_of_reaction_ev": -1.247}
{"reaction": "Nc1cc(-c2ccccc2)ccn1 + chlorine, ClCl ⇌ Nc1cc(-c2ccc(Cl)cc2)ccn1 + hydrogen chloride, Cl", "reaction_enthalpy_ev": -1.269, "gibbs_energy_of_reaction_ev": -1.249}